Computed enthalpies of homolysis of CN(C)N1CCOC(N)C1 (gas phase, 298.15 K, ±2 kJ/mol)

| bond | radicals formed | enthalpy of homolysis (kJ/mol) |
| --- | --- | --- |
| C-N | [CH3] (methyl radical) + C[N]N1CCOC(N)C1 | 268.1 |
| N-N | C[N]C + NC1C[N]CCO1 | 240.9 |
| C-N | CN(C)N1C[CH]OCC1 + [NH2] (amino radical) | 382.5 |
| C-H | [CH2]N(C)N1CCOC(N)C1 + [H] (hydrogen atom) | 388.9 |
| C-H | CN(C)N1[CH]COC(N)C1 + [H] (hydrogen atom) | 389.9 |
| C-H | CN(C)N1C[CH]OC(N)C1 + [H] (hydrogen atom) | 406.6 |
| C-H | CN(C)N1CCO[C](N)C1 + [H] (hydrogen atom) | 403.2 |
| N-H | CN(C)N1CCOC([NH])C1 + [H] (hydrogen atom) | 430.0 |
| C-H | CN(C)N1[CH]C(N)OCC1 + [H] (hydrogen atom) | 388.0 |